## Proton affinities of FC(F)(F)c1ccc(C2CC2S)cc1, computed (gas phase, 298.15 K, from a machine-learned potential, ±0.6 kcal/mol)

ion formed: atom; proton affinity (kcal/mol)
FC(F)(F)c1ccc(C2CC2[SH2+])cc1: S; 190.5